Geometry, calculated (gas phase, Å, at the energy minimum):

38
C16H14ClN3O4
C -1.88 -1.57 2.46
C 3.33 1.24 -1.11
C -2.53 -3.67 3.24
N -0.34 0.24 0.88
H -1.51 -3.93 3.54
H -0.27 -0.77 0.91
C 0.53 0.93 0.07
C 2.25 0.47 -1.57
C -1.53 2.15 1.84
O 0.43 -1.36 -2.86
N 1.25 0.02 -0.73
C -1.30 0.77 1.73
N 4.31 1.37 -3.30
O 0.68 2.12 0.02
H -0.93 2.82 1.25
C 4.30 1.67 -2.00
H 2.06 -1.41 -5.41
C -2.08 -0.11 2.52
C 2.27 0.12 -2.94
H 0.29 -1.46 -5.30
H 1.14 0.08 -5.53
H 3.35 0.34 -4.78
C 3.32 0.60 -3.73
H 0.71 -0.73 -1.14
H -4.04 2.16 4.13
C -2.51 2.63 2.69
H 5.12 2.26 -1.63
Cl 3.55 1.57 0.56
C 1.23 -0.75 -3.55
H -3.64 -0.28 3.97
C -3.28 1.77 3.47
C 1.18 -0.89 -5.05
H -3.25 -4.06 3.95
O -1.07 -2.15 1.76
O -2.70 -2.25 3.27
H -2.72 -4.05 2.24
H -2.67 3.70 2.75
C -3.06 0.41 3.37

Structure: COC(=O)c1ccccc1NC(=O)Nc1c(Cl)cncc1C(C)=O

39
C18H15NO4S
H 0.29 -2.67 2.79
C -0.50 -0.75 -1.63
C 0.60 -1.64 2.72
H -0.25 4.57 0.18
H -2.75 1.61 -2.58
S -1.49 -2.40 0.42
C -1.71 -0.02 -1.71
O -0.10 2.74 1.02
H -1.32 3.33 -0.55
C -1.82 1.07 -2.53
H 1.02 -3.41 -0.11
H -2.07 -0.40 1.25
C 1.81 -1.22 3.24
H 2.45 -1.94 3.73
H -1.73 4.03 1.03
H -2.56 -0.34 -1.13
C -0.74 1.62 1.33
O -0.99 -3.58 1.04
C 1.37 1.02 2.52
H 2.63 -0.73 -3.05
H -0.83 2.34 -3.97
C 1.81 -1.06 -2.42
C -0.73 1.49 -3.33
C -0.24 -0.73 2.08
H 3.14 0.44 3.56
C 0.90 -2.57 -0.77
C -0.29 -1.89 -0.78
N -1.47 -1.18 1.53
O -2.80 -2.37 -0.13
C 0.59 -0.34 -2.44
C -0.91 3.73 0.38
C 0.14 0.62 1.98
C 1.97 -2.16 -1.61
C 2.20 0.11 3.15
H 1.65 2.06 2.45
O -1.92 1.46 1.11
H 2.90 -2.71 -1.59
C 0.45 0.79 -3.28
H 1.29 1.09 -3.89

Structure: COC(=O)c1ccccc1NS(=O)(=O)c1cccc2ccccc12

36
C16H15ClO3S
H 1.82 -3.30 -0.27
O 0.38 -2.20 0.76
C -0.40 -1.84 -0.25
C -4.44 -0.86 0.78
H 2.26 -2.64 1.34
C 2.70 1.26 1.29
C 1.21 1.57 -0.56
C 1.65 0.72 2.04
Cl 1.98 0.18 3.65
H -2.55 -2.45 -1.53
H 4.55 2.21 -0.30
C -2.08 -0.68 1.31
H -0.42 0.67 -2.43
C 2.50 1.68 -0.02
H -4.92 -1.96 -1.00
O 1.08 1.98 -1.85
C 0.16 1.08 0.20
C -4.14 -1.61 -0.35
C -1.78 -1.46 0.18
C 1.75 -2.45 0.40
H -0.84 1.02 -0.22
C -2.81 -1.89 -0.65
H -0.96 2.32 -2.02
C -3.41 -0.38 1.58
O -0.06 -1.85 -1.41
H 3.68 1.33 1.73
H 3.41 3.26 -1.14
S -0.92 -0.05 2.49
C 3.62 2.23 -0.85
H -3.64 0.25 2.44
C -0.17 1.73 -2.48
C 0.37 0.62 1.50
H 2.16 -1.56 -0.08
H -5.46 -0.62 1.02
H 3.74 1.66 -1.77
H -0.04 2.03 -3.51

Structure: COC(=O)c1ccccc1Sc1cc(OC)c(C)cc1Cl

31
C11H13N3O3S
O -0.50 2.98 0.26
C 0.08 1.93 0.47
C -4.55 -2.50 -0.27
H -4.94 -3.44 -0.61
O -3.18 -2.47 -0.70
C 1.93 0.68 1.57
H 2.44 -1.22 -2.18
H 1.62 3.84 0.40
C -1.12 -1.36 -0.86
H 1.01 -3.15 -2.81
H 1.14 -0.04 1.76
C -0.67 -2.39 -1.68
H -1.61 0.80 0.37
C 2.06 3.08 1.03
C -0.21 -0.32 -0.54
H -5.09 -1.67 -0.71
H 4.08 3.86 0.72
H 4.02 2.18 1.42
O -3.04 -0.44 0.24
S 2.57 3.74 2.68
H 2.68 0.21 0.94
H -4.60 -2.42 0.82
N 1.03 -0.30 -1.03
C 1.43 -1.30 -1.81
H -1.34 -3.19 -1.93
N -0.60 0.71 0.29
H 2.36 0.98 2.52
C 0.63 -2.37 -2.17
C -2.52 -1.35 -0.38
C 3.51 3.11 1.25
N 1.36 1.85 0.94

Structure: COC(=O)c1cccnc1NC(=O)N(C)[C@@H]1CS1

21
C7H9N3O2
H -1.06 -2.09 -3.18
C 0.13 0.25 -0.18
C 1.65 1.79 1.48
H -0.63 -0.52 3.72
H 2.18 2.95 -0.26
H -0.96 -1.64 1.25
H 2.25 2.38 2.16
H 0.78 1.51 -1.76
C 0.22 0.02 1.23
N 0.98 0.78 2.02
N -0.46 -0.99 1.82
C -0.69 -0.62 -1.04
C 1.62 2.12 0.13
H 0.69 -1.36 3.37
C -1.44 -1.07 -3.20
O -0.67 -0.24 -2.32
H -2.49 -1.07 -2.89
C 0.84 1.32 -0.70
H -1.33 -0.64 -4.18
N -0.30 -1.31 3.18
O -1.31 -1.59 -0.66

Structure: COC(=O)c1cccnc1NN

20
C7H8N2O3
H -2.28 2.28 1.32
C 0.53 -1.62 0.60
N -1.89 3.09 0.87
H 2.16 -3.52 1.34
N -0.54 1.69 -0.42
C -1.16 2.96 -0.27
H -0.81 0.75 1.51
H -2.43 3.94 0.92
O 1.25 -2.45 -0.18
C 0.22 -0.36 -0.09
C -0.45 0.67 0.50
C 1.58 -3.69 0.44
H 2.15 -4.24 -0.30
C 0.08 1.31 -1.59
H 0.67 -4.24 0.70
C 0.56 0.04 -1.42
H 0.10 1.98 -2.42
O -1.00 3.83 -1.09
H 1.09 -0.54 -2.15
O 0.18 -1.89 1.72

Structure: COC(=O)c1ccn(C(N)=O)c1